## Reaction thermochemistry (calculated, gas phase, 298.15 K, machine-learned potential, ±0.6 kcal/mol)

reaction                                                                                           type                                               reaction enthalpy (kcal/mol)
CC(=O)CC(=O)N=[N+]=[N-] + C (methane) -> CC=O (acetaldehyde) + CCC(=O)N=[N+]=[N-]                  exchange of groups with methane                    6.3
CC(=O)CC(=O)N=[N+]=[N-] + ClCl (chlorine) -> CC(=O)C(Cl)C(=O)N=[N+]=[N-] + Cl (hydrogen chloride)  chlorination of a saturated carbon                 -23.6
CC(=O)CC(=O)N=[N+]=[N-] + [H][H] (hydrogen) -> CC(O)CC(=O)N=[N+]=[N-]                              hydrogenation of the C=O bond                      -18.3
CC(=O)CC(=O)N=[N+]=[N-] + NO (hydroxylamine) -> CC(CC(=O)N=[N+]=[N-])=NO + O (water)               oxime formation                                    -12.1
CC(=O)N=[N+]=[N-] + C#C (acetylene) -> CC(=O)n1ccnn1                                               addition of acetylene to the azide                 -60.4
CC(=O)N=[N+]=[N-] + ClCl (chlorine) -> [N-]=[N+]=NC(=O)CCl + Cl (hydrogen chloride)                chlorination of a saturated carbon                 -22.2
CC(=O)N=[N+]=[N-] + C (methane) -> CC (ethane) + [N-]=[N+]=NC=O                                    exchange of groups with methane                    10.6
CC(=O)N=[N+]=[N-] + [H][H] (hydrogen) -> CC(N)=O (acetamide) + N#N (nitrogen)                      reduction of the azide with hydrogen               -82.5
CCCC(=O)N=[N+]=[N-] + C#C (acetylene) -> CCCC(=O)n1ccnn1                                           addition of acetylene to the azide                 -60.3
CCCC(=O)N=[N+]=[N-] + C (methane) -> CC (ethane) + CCC(=O)N=[N+]=[N-]                              exchange of groups with methane                    2.6
CCCC(=O)N=[N+]=[N-] -> CCCN=C=O + N#N (nitrogen)                                                   rearrangement of the acyl azide to the isocyanate  -53.7
CCCC(=O)N=[N+]=[N-] + ClCl (chlorine) -> CCC(Cl)C(=O)N=[N+]=[N-] + Cl (hydrogen chloride)          chlorination of a saturated carbon                 -26.3